Calculated conformers (gas phase, atoms numbered as in the SMILES, hydrogens last, from a machine-learned potential, ±0.004 eV)

**CN(C)[C@H](N)c1ncnc(N(C=O)Cc2csnn2)c1S(C)(=O)=O**

{"conformer": "1", "shape": "C1-N2-C4-N5 56°; N2-C4-N5-H32 -70°; N2-C4-C6-N7 102°; N9-C10-N11-C12 -124°; C10-N11-C12-O13 -6°", "delta_e_ev": 0.000}
{"conformer": "2", "shape": "C1-N2-C4-N5 50°; N2-C4-N5-H32 151°; N2-C4-C6-N7 95°; N9-C10-N11-C12 -34°; C10-N11-C12-O13 165°", "delta_e_ev": 0.011}
{"conformer": "3", "shape": "C1-N2-C4-N5 -68°; N2-C4-N5-H32 -99°; N2-C4-C6-N7 113°; N9-C10-N11-C12 33°; C10-N11-C12-O13 -164°", "delta_e_ev": 0.031}
{"conformer": "4", "shape": "C1-N2-C4-N5 -68°; N2-C4-N5-H32 53°; N2-C4-C6-N7 105°; N9-C10-N11-C12 -130°; C10-N11-C12-O13 1°", "delta_e_ev": 0.041}
{"conformer": "5", "shape": "C1-N2-C4-N5 178°; N2-C4-N5-H32 158°; N2-C4-C6-N7 62°; N9-C10-N11-C12 28°; C10-N11-C12-O13 -162°", "delta_e_ev": 0.160}

**CN(C)[C@H](NC(=O)Nc1nnno1)[C@H]1SCN[C@H]2CCCN[C@H]12**

{"conformer": "1", "shape": "C1-N2-C4-N5 -64°; N2-C4-N5-C6 101°; C4-N5-C6-O7 -1°; N5-C6-N8-C9 -5°; C6-N8-C9-N10 -177°", "delta_e_ev": 0.000}
{"conformer": "2", "shape": "C1-N2-C4-N5 73°; N2-C4-N5-C6 81°; C4-N5-C6-O7 7°; N5-C6-N8-C9 -8°; C6-N8-C9-N10 -173°", "delta_e_ev": 0.081}
{"conformer": "3", "shape": "C1-N2-C4-N5 172°; N2-C4-N5-C6 137°; C4-N5-C6-O7 -6°; N5-C6-N8-C9 -178°; C6-N8-C9-N10 -168°; hydrogen bond N22-H···O7 2.15 Å", "delta_e_ev": 0.125}
{"conformer": "4", "shape": "C1-N2-C4-N5 -73°; N2-C4-N5-C6 132°; C4-N5-C6-O7 -15°; N5-C6-N8-C9 -179°; C6-N8-C9-N10 -169°", "delta_e_ev": 0.152}

**CN(C)[C@H](NC(=O)Nc1nnno1)[C@H]1SCN[C@@H]2CCCN[C@@H]12**

{"conformer": "1", "shape": "C1-N2-C4-N5 72°; N2-C4-N5-C6 115°; C4-N5-C6-O7 1°; N5-C6-N8-C9 -176°; C6-N8-C9-N10 -163°", "delta_e_ev": 0.000}
{"conformer": "2", "shape": "C1-N2-C4-N5 -65°; N2-C4-N5-C6 -64°; C4-N5-C6-O7 -146°; N5-C6-N8-C9 -169°; C6-N8-C9-N10 -6°; hydrogen bond N5-H···N22 2.11 Å; hydrogen bond N8-H···N2 1.90 Å", "delta_e_ev": 0.010}
{"conformer": "3", "shape": "C1-N2-C4-N5 -76°; N2-C4-N5-C6 129°; C4-N5-C6-O7 11°; N5-C6-N8-C9 -176°; C6-N8-C9-N10 -175°; hydrogen bond N22-H···O7 2.24 Å", "delta_e_ev": 0.035}
{"conformer": "4", "shape": "C1-N2-C4-N5 -175°; N2-C4-N5-C6 126°; C4-N5-C6-O7 -28°; N5-C6-N8-C9 -176°; C6-N8-C9-N10 143°; hydrogen bond N8-H···N17 2.17 Å", "delta_e_ev": 0.120}
{"conformer": "5", "shape": "C1-N2-C4-N5 -64°; N2-C4-N5-C6 -59°; C4-N5-C6-O7 -150°; N5-C6-N8-C9 -170°; C6-N8-C9-N10 173°; hydrogen bond N8-H···N2 1.87 Å", "delta_e_ev": 0.151}

**CN(C)[C@](NC(N)=O)(c1nnc(C(F)F)cc1N)[C@H](O)CCO**

{"conformer": "1", "shape": "C1-N2-C4-N5 -48°; N2-C4-N5-C6 83°; C4-N5-C6-N7 -172°; N5-C6-N7-H31 -167°; N2-C4-C9-N10 -123°; hydrogen bond N18-H···N2 2.05 Å; hydrogen bond O20-H···O8 1.77 Å; hydrogen bond O23-H···O20 2.00 Å", "delta_e_ev": 0.000}
{"conformer": "2", "shape": "C1-N2-C4-N5 51°; N2-C4-N5-C6 89°; C4-N5-C6-N7 155°; N5-C6-N7-H31 -171°; N2-C4-C9-N10 142°; hydrogen bond N5-H···N10 1.91 Å; hydrogen bond N18-H···N2 1.95 Å; hydrogen bond O20-H···O23 1.93 Å", "delta_e_ev": 0.050}
{"conformer": "3", "shape": "C1-N2-C4-N5 -64°; N2-C4-N5-C6 -178°; C4-N5-C6-N7 33°; N5-C6-N7-H31 -174°; N2-C4-C9-N10 -129°; hydrogen bond N5-H···O23 2.14 Å; hydrogen bond N7-H···N10 2.28 Å; hydrogen bond N18-H···N2 2.08 Å; hydrogen bond O20-H···N10 2.06 Å; hydrogen bond O23-H···O8 1.95 Å", "delta_e_ev": 0.202}

**CN(C)[C@](NC(N)=O)(c1nnc(C(F)F)cc1N)[C@@H](O)CCO**

{"conformer": "1", "shape": "C1-N2-C4-N5 -59°; N2-C4-N5-C6 -92°; C4-N5-C6-N7 -153°; N5-C6-N7-H31 172°; N2-C4-C9-N10 160°; hydrogen bond N5-H···O23 2.10 Å; hydrogen bond N7-H···O23 2.22 Å; hydrogen bond N18-H···N2 2.02 Å; hydrogen bond O20-H···N2 2.09 Å; hydrogen bond O23-H···N10 1.96 Å", "delta_e_ev": 0.000}
{"conformer": "2", "shape": "C1-N2-C4-N5 51°; N2-C4-N5-C6 81°; C4-N5-C6-N7 170°; N5-C6-N7-H31 -168°; N2-C4-C9-N10 135°; hydrogen bond N5-H···N10 1.94 Å; hydrogen bond N18-H···N2 1.96 Å", "delta_e_ev": 0.008}
{"conformer": "3", "shape": "C1-N2-C4-N5 44°; N2-C4-N5-C6 42°; C4-N5-C6-N7 -177°; N5-C6-N7-H31 -28°; N2-C4-C9-N10 132°; hydrogen bond N5-H···N10 1.93 Å; hydrogen bond N18-H···N2 2.00 Å", "delta_e_ev": 0.220}
{"conformer": "4", "shape": "C1-N2-C4-N5 22°; N2-C4-N5-C6 -78°; C4-N5-C6-N7 178°; N5-C6-N7-H31 30°; N2-C4-C9-N10 -144°; hydrogen bond N5-H···O20 2.09 Å; hydrogen bond N18-H···O8 1.86 Å; hydrogen bond O20-H···N2 2.19 Å; hydrogen bond O23-H···O20 2.02 Å", "delta_e_ev": 0.258}
{"conformer": "5", "shape": "C1-N2-C4-N5 160°; N2-C4-N5-C6 85°; C4-N5-C6-N7 168°; N5-C6-N7-H31 166°; N2-C4-C9-N10 -119°; hydrogen bond N5-H···O23 2.21 Å; hydrogen bond N18-H···N2 2.12 Å; hydrogen bond O20-H···N10 2.20 Å", "delta_e_ev": 0.320}

**CN(C)[C@H](Nc1cc(S)c([C@H](O)CO)cn1)c1nnno1**

{"conformer": "1", "shape": "C1-N2-C4-N5 -71°; N2-C4-N5-C6 177°; C4-N5-C6-C7 170°; C7-C8-S9-H31 158°; C8-C10-C11-O12 52°; hydrogen bond O12-H···O14 2.16 Å", "delta_e_ev": 0.000}
{"conformer": "2", "shape": "C1-N2-C4-N5 71°; N2-C4-N5-C6 169°; C4-N5-C6-C7 -170°; C7-C8-S9-H31 -154°; C8-C10-C11-O12 -65°; hydrogen bond O14-H···O12 2.27 Å", "delta_e_ev": 0.015}
{"conformer": "3", "shape": "C1-N2-C4-N5 -53°; N2-C4-N5-C6 -69°; C4-N5-C6-C7 30°; C7-C8-S9-H31 -5°; C8-C10-C11-O12 -156°; hydrogen bond O12-H···O14 2.25 Å", "delta_e_ev": 0.093}
{"conformer": "4", "shape": "C1-N2-C4-N5 -71°; N2-C4-N5-C6 178°; C4-N5-C6-C7 167°; C7-C8-S9-H31 -159°; C8-C10-C11-O12 -163°; hydrogen bond O12-H···O14 2.16 Å", "delta_e_ev": 0.098}
{"conformer": "5", "shape": "C1-N2-C4-N5 -162°; N2-C4-N5-C6 166°; C4-N5-C6-C7 -168°; C7-C8-S9-H31 -4°; C8-C10-C11-O12 -159°; hydrogen bond O12-H···O14 2.13 Å", "delta_e_ev": 0.102}